Calculated enthalpies of isomers of C8H18FN3O (gas phase, 298.15 K, machine-learned potential, ±2 kJ/mol)

isomer,ΔH relative to the lowest isomer listed (kJ/mol)
CO[C@@]1(N)CC[C@@H](F)[C@]1(N)N(C)C,0.0
CN(NC(C)(C)C)[C@@H]1CNO[C@@H]1F,198.4